Bond strengths, computed (gas phase, 298.15 K, machine-learned potential, ±1.9 kJ/mol):

**CCNC(=O)OCCO**

| bond | radicals formed | bond dissociation enthalpy (kJ/mol) |
| --- | --- | --- |
| N-H | CC[N]C(=O)OCCO + hydrogen atom, [H] | 453.6 |
| O-H | CCNC(=O)OCC[O] + hydrogen atom, [H] | 448.8 |
| C-N | CC[NH] + O=[C]OCCO | 430.5 |
| C-H | [CH2]CNC(=O)OCCO + hydrogen atom, [H] | 428.5 |
| C-O | CCN[C]=O + [O]CCO | 419.3 |
| C-H | CCNC(=O)O[CH]CO + hydrogen atom, [H] | 417.3 |
| C-N | ethyl radical, [CH2]C + [NH]C(=O)OCCO | 407.2 |
| C-O | [CH2]COC(=O)NCC + hydroxyl radical, [OH] | 404.9 |
| C-H | C[CH]NC(=O)OCCO + hydrogen atom, [H] | 396.1 |
| C-O | CCNC([O])=O + [CH2]CO | 381.7 |
| C-H | CCNC(=O)OC[CH]O + hydrogen atom, [H] | 381.5 |
| C-C | [CH2]OC(=O)NCC + [CH2]O | 368.1 |
| C-C | methyl radical, [CH3] + [CH2]NC(=O)OCCO | 353.6 |

**N#CCC(=S)CBr**

| bond | radicals formed | bond dissociation enthalpy (kJ/mol) |
| --- | --- | --- |
| C-C | [C]#N + [CH2]C(=S)CBr | 416.3 |
| C-C | N#CC[C]=S + [CH2]Br | 355.3 |
| C-H | N#CCC(=S)[CH]Br + hydrogen atom, [H] | 338.3 |
| C-H | N#C[CH]C(=S)CBr + hydrogen atom, [H] | 336.3 |
| C-C | [CH2]C#N + S=[C]CBr | 321.1 |
| C-Br | [CH2]C(=S)CC#N + bromine atom, [Br] | 208.5 |

**O=C(O)CC(=O)C(F)F**

| bond | radicals formed | bond dissociation enthalpy (kJ/mol) |
| --- | --- | --- |
| O-H | [O]C(=O)CC(=O)C(F)F + hydrogen atom, [H] | 465.8 |
| C-O | O=[C]CC(=O)C(F)F + hydroxyl radical, [OH] | 460.1 |
| C-F | O=C(O)CC(=O)[CH]F + fluorine atom, [F] | 448.7 |
| C-H | O=C(O)CC(=O)[C](F)F + hydrogen atom, [H] | 391.4 |
| C-H | O=C(O)[CH]C(=O)C(F)F + hydrogen atom, [H] | 388.1 |
| C-C | O=[C]O + [CH2]C(=O)C(F)F | 348.9 |
| C-C | O=[C]CC(=O)O + F[CH]F | 345.5 |
| C-C | [CH2]C(=O)O + O=[C]C(F)F | 337.7 |

**CCc1ncc[nH]1**

| bond | radicals formed | bond dissociation enthalpy (kJ/mol) |
| --- | --- | --- |
| C-H | CCc1nc[c][nH]1 + hydrogen atom, [H] | 502.5 |
| C-H | CCc1n[c]c[nH]1 + hydrogen atom, [H] | 490.7 |
| C-C | ethyl radical, [CH2]C + [c]1ncc[nH]1 | 453.8 |
| C-H | [CH2]Cc1ncc[nH]1 + hydrogen atom, [H] | 423.1 |
| N-H | CCC1=NC=C[N]1 + hydrogen atom, [H] | 389.7 |
| C-H | C[CH]c1ncc[nH]1 + hydrogen atom, [H] | 362.9 |
| C-C | methyl radical, [CH3] + [CH2]c1ncc[nH]1 | 324.0 |

**NCCC(O)=CS**

| bond | radicals formed | bond dissociation enthalpy (kJ/mol) |
| --- | --- | --- |
| C-O | NCC[C]=CS + hydroxyl radical, [OH] | 475.1 |
| C-H | NCCC(O)=[C]S + hydrogen atom, [H] | 450.5 |
| C-C | [CH2]CN + O[C]=CS | 447.2 |
| N-H | [NH]CCC(O)=CS + hydrogen atom, [H] | 422.9 |
| C-H | N[CH]CC(O)=CS + hydrogen atom, [H] | 391.2 |
| C-S | [CH]=C(O)CCN + sulfanyl radical, [SH] | 382.1 |
| C-N | amino radical, [NH2] + [CH2]CC(O)=CS | 366.2 |
| C-H | NC[CH]C(O)=CS + hydrogen atom, [H] | 348.4 |
| O-H | NCCC([O])=CS + hydrogen atom, [H] | 318.1 |
| S-H | NCCC(O)=C[S] + hydrogen atom, [H] | 304.0 |
| C-C | [CH2]N + [CH2]C(O)=CS | 295.6 |

**Oc1ccc(O)s1**

| bond | radicals formed | bond dissociation enthalpy (kJ/mol) |
| --- | --- | --- |
| C-H | Oc1[c]cc(O)s1 + hydrogen atom, [H] | 486.0 |
| C-O | hydroxyl radical, [OH] + Oc1cc[c]s1 | 459.2 |
| O-H | [O]c1ccc(O)s1 + hydrogen atom, [H] | 269.7 |

**O=C(CCO)CB(O)O**

| bond | radicals formed | bond dissociation enthalpy (kJ/mol) |
| --- | --- | --- |
| B-O | O=C(C[B]O)CCO + hydroxyl radical, [OH] | 621.4 |
| O-H | [O]B(O)CC(=O)CCO + hydrogen atom, [H] | 481.4 |
| O-H | [O]CCC(=O)CB(O)O + hydrogen atom, [H] | 442.5 |
| C-B | [CH2]C(=O)CCO + O[B]O | 421.0 |
| C-H | O=C(C[CH]O)CB(O)O + hydrogen atom, [H] | 397.0 |
| C-O | [CH2]CC(=O)CB(O)O + hydroxyl radical, [OH] | 392.4 |
| C-H | O=C([CH]CO)CB(O)O + hydrogen atom, [H] | 388.1 |
| C-H | O=C([CH]B(O)O)CCO + hydrogen atom, [H] | 386.3 |
| C-C | O=[C]CB(O)O + [CH2]CO | 358.1 |
| C-C | O=[C]CCO + [CH2]B(O)O | 349.0 |
| C-C | [CH2]C(=O)CB(O)O + [CH2]O | 338.5 |

**CC#CC=CC(=O)O**

| bond | radicals formed | bond dissociation enthalpy (kJ/mol) |
| --- | --- | --- |
| C-C | [C]#CC + [CH]=CC(=O)O | 583.4 |
| C-C | methyl radical, [CH3] + [C]#CC=CC(=O)O | 532.1 |
| C-H | CC#CC=[C]C(=O)O + hydrogen atom, [H] | 478.4 |
| O-H | CC#CC=CC([O])=O + hydrogen atom, [H] | 459.8 |
| C-O | CC#CC=C[C]=O + hydroxyl radical, [OH] | 454.6 |
| C-C | [CH]=CC#CC + O=[C]O | 447.7 |
| C-H | CC#C[C]=CC(=O)O + hydrogen atom, [H] | 426.0 |
| C-H | [CH2]C#CC=CC(=O)O + hydrogen atom, [H] | 365.2 |